**Electron affinities of radicals (computed, isolated molecules, 298.15 K, ±0.4 kcal/mol)**

radical: anion | electron affinity (kcal/mol)
- [O]C=C=O: O=C=C[O-] | 30.5